# Reaction enthalpies from bond strengths, computed (isolated molecules, 298.15 K, bond dissociation enthalpies in kJ/mol, ±2 kJ/mol)

CCC1CCCCC1C(C)(C)C + [H][H] (hydrogen) → CC(C)(C)C1CCCCC1 (tert-butylcyclohexane) + CC (ethane); broken C-C in CCC1CCCCC1C(C)(C)C 344.8, H-H in [H][H] (hydrogen) 435.4; formed C-H in CC(C)(C)C1CCCCC1 (tert-butylcyclohexane) 411.3, C-H in CC (ethane) 422.8; ΔH 780.2 - 834.1 = -53.9 kJ/mol

O=C(O)c1nccc(S)n1 + N (ammonia) → NC(=O)c1nccc(S)n1 + O (water); broken C-O in O=C(O)c1nccc(S)n1 460.7, N-H in N (ammonia) 448.6; formed C-N in NC(=O)c1nccc(S)n1 428.9, O-H in O (water) 496.4; ΔH 909.3 - 925.3 = -16.0 kJ/mol